**Calculated enthalpies of homolysis of CC(C)(CN)CCO (isolated molecules, 298.15 K, machine-learned potential, ±1.9 kJ/mol)**

{"bond": "O-H", "radicals_formed": "CC(C)(CN)CC[O] + [H] (hydrogen atom)", "enthalpy_of_homolysis_kj_per_mol": 452}
{"bond": "C-H", "radicals_formed": "[CH2]C(C)(CN)CCO + [H] (hydrogen atom)", "enthalpy_of_homolysis_kj_per_mol": 425}
{"bond": "N-H", "radicals_formed": "CC(C)(C[NH])CCO + [H] (hydrogen atom)", "enthalpy_of_homolysis_kj_per_mol": 421}
{"bond": "C-H", "radicals_formed": "CC(C)([CH]CO)CN + [H] (hydrogen atom)", "enthalpy_of_homolysis_kj_per_mol": 415}
{"bond": "C-O", "radicals_formed": "[CH2]CC(C)(C)CN + [OH] (hydroxyl radical)", "enthalpy_of_homolysis_kj_per_mol": 404}
{"bond": "C-H", "radicals_formed": "CC(C)([CH]N)CCO + [H] (hydrogen atom)", "enthalpy_of_homolysis_kj_per_mol": 391}
{"bond": "C-H", "radicals_formed": "CC(C)(CN)C[CH]O + [H] (hydrogen atom)", "enthalpy_of_homolysis_kj_per_mol": 385}
{"bond": "C-C", "radicals_formed": "C[C](C)CN + [CH2]CO", "enthalpy_of_homolysis_kj_per_mol": 374}
{"bond": "C-N", "radicals_formed": "[CH2]C(C)(C)CCO + [NH2] (amino radical)", "enthalpy_of_homolysis_kj_per_mol": 374}
{"bond": "C-C", "radicals_formed": "[CH2]C(C)(C)CN + [CH2]O", "enthalpy_of_homolysis_kj_per_mol": 372}
{"bond": "C-C", "radicals_formed": "[CH3] (methyl radical) + C[C](CN)CCO", "enthalpy_of_homolysis_kj_per_mol": 358}
{"bond": "C-C", "radicals_formed": "C[C](C)CCO + [CH2]N", "enthalpy_of_homolysis_kj_per_mol": 344}